Bond dissociation enthalpies (calculated, gas phase, 298.15 K, some bonds left out, from a machine-learned potential, ±0.02 eV):

F[SiH2]OCCCl:

bond	radicals formed	bond dissociation enthalpy (eV)
C-Cl	[CH2]CO[SiH2]F + chlorine atom, [Cl]	3.691
C-C	[CH2]O[SiH2]F + [CH2]Cl	3.772
C-H	F[SiH2]O[CH]CCl + hydrogen atom, [H]	4.138
Si-H	F[SiH]OCCCl + hydrogen atom, [H]	4.175
C-O	[O][SiH2]F + [CH2]CCl	4.187
C-H	F[SiH2]OC[CH]Cl + hydrogen atom, [H]	4.288
O-Si	F[SiH2] + [O]CCCl	5.309
F-Si	fluorine atom, [F] + [SiH2]OCCCl	6.966

COCCC(=O)N(C)C:

bond	radicals formed	bond dissociation enthalpy (eV)
C-O	methyl radical, [CH3] + CN(C)C(=O)CC[O]	3.630
C-C	[CH2]OC + [CH2]C(=O)N(C)C	3.644
C-C	[CH2]COC + CN(C)[C]=O	3.726
C-O	methoxy radical, C[O] + [CH2]CC(=O)N(C)C	3.741
C-N	C[N]C(=O)CCOC + methyl radical, [CH3]	3.846
C-N	COCC[C]=O + C[N]C	3.942
C-H	[CH2]N(C)C(=O)CCOC + hydrogen atom, [H]	3.984
C-H	CO[CH]CC(=O)N(C)C + hydrogen atom, [H]	4.147
C-H	COC[CH]C(=O)N(C)C + hydrogen atom, [H]	4.149
C-H	[CH2]OCCC(=O)N(C)C + hydrogen atom, [H]	4.171

CP(C)CC=S:

bond	radicals formed	bond dissociation enthalpy (eV)
C-P	C[P]C + [CH2]C=S	2.394
C-P	methyl radical, [CH3] + C[P]CC=S	3.212
C-H	CP(C)[CH]C=S + hydrogen atom, [H]	3.443
C-C	[CH2]P(C)C + [CH]=S	3.544
C-H	CP(C)C[C]=S + hydrogen atom, [H]	3.931
C-H	[CH2]P(C)CC=S + hydrogen atom, [H]	4.195

CP(C)CN=C=N:

bond	radicals formed	bond dissociation enthalpy (eV)
C-P	C[P]C + [CH2]N=C=N	2.855
C-N	[CH2]P(C)C + [N]=C=N	3.002
C-P	methyl radical, [CH3] + C[P]CN=C=N	3.290
N-H	CP(C)CN=C=[N] + hydrogen atom, [H]	3.718
C-H	CP(C)[CH]N=C=N + hydrogen atom, [H]	3.918
C-H	[CH2]P(C)CN=C=N + hydrogen atom, [H]	4.223

SC1CCCC(S)CC1:

bond	radicals formed	bond dissociation enthalpy (eV)
C-S	sulfanyl radical, [SH] + SC1CC[CH]CCC1	3.101
S-H	[S]C1CCCC(S)CC1 + hydrogen atom, [H]	3.796
C-H	S[C]1CCCC(S)CC1 + hydrogen atom, [H]	3.916
C-H	SC1[CH]CC(S)CCC1 + hydrogen atom, [H]	4.122
C-H	SC1[CH]CCC(S)CC1 + hydrogen atom, [H]	4.131
C-H	SC1C[CH]CC(S)CC1 + hydrogen atom, [H]	4.178

C#Cc1cocc1C#C:

bond	radicals formed	bond dissociation enthalpy (eV)
C-H	C#Cc1[c]occ1C#C + hydrogen atom, [H]	5.243
C-H	[C]#Cc1cocc1C#C + hydrogen atom, [H]	5.650
C-C	[C]#C + C#Cc1[c]coc1	6.384

CCCC(=O)CC(=O)O:

bond	radicals formed	bond dissociation enthalpy (eV)
C-C	CCC[C]=O + [CH2]C(=O)O	3.404
C-C	ethyl radical, [CH2]C + [CH2]C(=O)CC(=O)O	3.642
C-C	[CH2]C(=O)CCC + O=[C]O	3.719
C-C	[CH2]CC + O=[C]CC(=O)O	3.720
C-C	methyl radical, [CH3] + [CH2]CC(=O)CC(=O)O	3.928
C-H	CCCC(=O)[CH]C(=O)O + hydrogen atom, [H]	3.961
C-H	CC[CH]C(=O)CC(=O)O + hydrogen atom, [H]	3.962
C-H	C[CH]CC(=O)CC(=O)O + hydrogen atom, [H]	4.287
C-H	[CH2]CCC(=O)CC(=O)O + hydrogen atom, [H]	4.419
C-O	CCCC(=O)C[C]=O + hydroxyl radical, [OH]	4.740
O-H	CCCC(=O)CC([O])=O + hydrogen atom, [H]	4.806

O=C(O)CC(=O)[N+](=O)[O-]:

bond	radicals formed	bond dissociation enthalpy (eV)
C-N	O=[C]CC(=O)O + O=[N+][O-]	2.202
C-C	O=[C]O + [CH2]C(=O)[N+](=O)[O-]	3.617
C-H	O=C(O)[CH]C(=O)[N+](=O)[O-] + hydrogen atom, [H]	4.161
C-O	O=[C]CC(=O)[N+](=O)[O-] + hydroxyl radical, [OH]	4.778
O-H	[O]C(=O)CC(=O)[N+](=O)[O-] + hydrogen atom, [H]	4.884